## Bonds broken and formed (computed, gas phase, 298.15 K, bond dissociation enthalpies in kJ/mol, ±2 kJ/mol)

COC1CCC(OC)CC1 + [H][H] -> COC1CCCCC1 + CO; broken C-O in COC1CCC(OC)CC1 363.3, H-H in [H][H] 435.4; formed C-H in COC1CCCCC1 415.1, O-H in CO 438.1; ΔH 798.7 - 853.2 = -54.5 kJ/mol

COC1CCC([N+](=O)[O-])CC1 + O -> COO + O=[N+]([O-])C1CCCCC1; broken O-C in COC1CCC([N+](=O)[O-])CC1 362.6, O-H in O 496.4; formed O-O in COO 184.3, C-H in O=[N+]([O-])C1CCCCC1 416.4; ΔH 859.0 - 600.7 = 258.3 kJ/mol